**Computed bonds broken and formed (gas phase, 298.15 K, bond dissociation enthalpies in kJ/mol, ±1.9 kJ/mol)**

Nc1cc(F)n[nH]1 + Br (hydrogen bromide) -> NBr + Fc1cc[nH]n1
Broken: N-C in Nc1cc(F)n[nH]1 457.7, Br-H in Br (hydrogen bromide) 364.7
Formed: N-Br in NBr 217.8, C-H in Fc1cc[nH]n1 500.3
ΔH = 822.4 - 718.1 = 104.3 kJ/mol

O=Cc1cc(S)[nH]n1 + [H][H] (hydrogen) -> C=O (formaldehyde) + Sc1ccn[nH]1
Broken: C-C in O=Cc1cc(S)[nH]n1 432.9, H-H in [H][H] (hydrogen) 435.4
Formed: C-H in C=O (formaldehyde) 368.5, C-H in Sc1ccn[nH]1 490.1
ΔH = 868.3 - 858.6 = 9.7 kJ/mol

Oc1cc(S)n[nH]1 + [H][H] (hydrogen) -> S (hydrogen sulfide) + Oc1ccn[nH]1
Broken: S-C in Oc1cc(S)n[nH]1 383.8, H-H in [H][H] (hydrogen) 435.4
Formed: S-H in S (hydrogen sulfide) 380.5, C-H in Oc1ccn[nH]1 487.8
ΔH = 819.2 - 868.3 = -49.1 kJ/mol